Distorted molecules: computed positions (Å) and forces (eV/Å, ±0.009); atoms in the order of the SMILES, hydrogens last

C=CCCSSCCN

Energy above the relaxed shape: 1.158 eV

atom x y z Fx Fy Fz
C1 2.906 -2.035 2.061 -0.808 -2.797 -0.201
C2 2.644 -0.788 2.161 1.165 5.416 -0.327
C3 1.315 -0.071 2.067 0.130 -1.698 4.656
C4 1.087 0.762 0.915 1.070 1.415 -2.275
S5 -0.481 1.593 0.764 -0.880 -0.287 0.362
S6 -1.741 -0.027 0.491 0.433 0.752 0.526
C7 -1.686 -0.139 -1.287 -1.222 1.310 -0.528
C8 -2.463 1.041 -2.006 -0.660 -2.207 -0.477
N9 -2.395 0.913 -3.503 -6.691 -0.178 4.076
H10 3.880 -2.413 2.078 1.255 -0.421 0.135
H11 2.113 -2.749 1.967 -0.320 -0.382 -0.122
H12 3.533 -0.078 2.253 -1.131 -0.906 -0.088
H13 1.183 0.460 3.100 0.253 -0.231 -1.928
H14 0.592 -0.856 2.185 -0.786 -0.417 -0.453
H15 1.789 1.619 0.952 -0.125 -0.329 -0.299
H16 1.265 0.217 -0.043 0.043 0.305 0.714
H17 -0.667 -0.172 -1.648 0.154 -0.377 -0.082
H18 -2.260 -1.041 -1.437 0.210 -0.577 -0.564
H19 -3.555 0.944 -1.668 1.601 0.560 -0.556
H20 -2.008 1.952 -1.704 0.047 0.925 0.285
H21 -2.918 0.063 -3.699 0.808 0.248 -0.671
H22 -1.541 0.981 -3.812 5.458 -0.121 -2.181

CC(=O)CC/N=C/CCO

Energy above the relaxed shape: 4.591 eV

atom x y z Fx Fy Fz
C1 -2.064 -1.478 2.064 -0.122 -0.260 -0.498
C2 -1.213 -1.494 0.788 -6.290 -0.860 -5.121
O3 -1.860 -1.471 -0.386 3.037 0.287 5.165
C4 0.192 -1.708 0.802 -7.728 -7.684 -14.237
C5 0.962 -1.439 -0.431 -2.015 -1.560 -2.482
N6 1.028 -0.082 -0.507 -1.694 7.473 -4.032
C7 0.378 0.620 -1.534 1.986 -2.850 4.033
C8 0.298 2.169 -1.580 1.842 -2.995 -1.497
C9 1.227 2.803 -0.587 1.120 1.668 -1.347
O10 0.744 2.560 0.702 1.350 -1.525 0.134
H11 -1.615 -0.532 2.458 -1.226 -0.536 0.694
H12 -3.219 -1.516 1.846 2.538 0.625 0.268
H13 -1.849 -2.352 2.751 0.148 1.119 -0.729
H14 0.271 -2.932 0.787 -0.751 2.151 0.176
H15 0.657 -1.607 1.484 9.963 3.557 15.943
H16 0.315 -1.838 -1.308 1.475 -0.024 1.059
H17 1.963 -1.828 -0.340 0.191 -0.537 -0.209
H18 -0.140 -0.016 -2.280 0.159 0.553 0.247
H19 0.619 2.346 -2.634 -0.417 0.498 0.631
H20 -0.722 2.418 -1.429 -0.861 0.544 0.071
H21 2.350 2.538 -0.814 -2.015 -0.001 0.772
H22 1.189 3.890 -0.773 0.005 -0.265 0.284
H23 1.023 1.612 0.752 -0.693 0.623 0.674

COc1ccc([C@@H](C#N)CN)cc1

Energy above the relaxed shape: 5.169 eV

atom x y z Fx Fy Fz
C1 2.769 1.223 2.940 -0.486 2.653 -8.632
O2 1.608 0.512 2.857 3.742 -1.609 8.317
C3 0.854 0.360 1.919 -3.461 0.086 -6.022
C4 -0.293 -0.504 2.104 1.670 2.417 -3.460
C5 -1.111 -0.547 0.943 -4.076 -5.337 5.669
C6 -1.086 -0.002 -0.218 6.358 5.323 -4.192
C7 -1.855 -0.256 -1.444 -1.621 2.862 0.212
C8 -1.886 0.889 -2.472 -1.597 -16.461 16.149
N9 -1.767 1.634 -3.178 2.143 15.368 -14.665
C10 -1.549 -1.481 -2.122 -0.266 -6.712 -0.296
N11 -0.269 -1.670 -2.759 2.168 1.799 0.735
C12 0.123 0.785 -0.334 3.095 2.527 -0.752
C13 1.148 1.060 0.679 -5.256 -3.033 -0.599
H14 3.538 0.948 2.041 -1.621 0.147 2.024
H15 2.443 2.263 2.596 1.011 -0.677 1.088
H16 3.251 1.168 3.794 1.621 -0.410 4.249
H17 -0.337 -1.105 2.980 -0.496 -0.232 0.341
H18 -2.030 -1.214 0.945 0.951 0.221 1.001
H19 -2.835 -0.313 -1.045 -1.541 -0.269 -0.129
H20 -1.488 -2.477 -1.370 -0.928 2.861 -1.319
H21 -2.370 -1.759 -2.869 1.119 0.488 0.911
H22 -0.153 -0.922 -3.437 0.018 -0.103 -0.432
H23 0.498 -1.392 -2.055 -1.478 -0.828 -1.130
H24 0.511 1.365 -1.246 -1.602 -1.130 0.677
H25 1.907 1.767 0.441 0.531 0.052 0.254

C=C[SiH2]OCOC(F)(F)F

Energy above the relaxed shape: 7.534 eV

atom x y z Fx Fy Fz
C1 -2.534 1.379 -0.631 24.692 -1.892 -5.517
C2 -1.259 1.268 -1.482 -6.296 0.236 3.517
Si3 0.437 1.353 -0.930 -1.358 5.920 4.189
O4 1.105 -0.013 -0.767 3.650 -3.223 0.202
C5 0.611 -1.183 -0.272 -2.495 -1.561 -2.329
O6 0.228 -1.075 1.233 -1.508 0.801 -9.899
C7 1.185 -1.467 1.953 0.810 0.821 2.492
F8 1.537 -2.687 1.909 0.550 -3.781 -0.718
F9 0.527 -1.291 3.060 1.242 0.367 5.158
F10 2.347 -0.824 1.835 -0.069 1.187 0.310
H11 -3.313 1.382 -0.856 -20.739 -0.331 -7.744
H12 -2.458 1.564 0.254 1.852 1.887 10.111
H13 -1.422 1.108 -2.505 -0.533 -0.212 -1.451
H14 1.123 2.494 -1.694 -0.022 -1.286 0.310
H15 0.326 1.844 0.848 0.170 -0.388 -2.900
H16 -0.406 -1.207 -0.993 1.976 -1.210 2.880
H17 1.348 -2.139 -0.560 -1.924 2.665 1.388

C#CCN(C=O)C[SiH3]

Energy above the relaxed shape: 0.218 eV

atom x y z Fx Fy Fz
C1 2.732 -1.649 -0.950 -0.578 0.226 0.258
C2 1.837 -1.514 -0.141 1.131 -0.121 -0.906
C3 0.789 -1.350 0.844 -0.350 1.695 0.459
N4 -0.271 -0.420 0.397 -0.119 -2.724 0.220
C5 -1.501 -0.906 0.091 1.621 -1.583 0.725
O6 -2.392 -0.244 -0.338 -1.663 1.250 -0.767
C7 0.056 0.907 0.174 0.720 2.698 0.770
Si8 -1.290 2.112 -0.439 -0.090 -0.062 1.252
H9 3.467 -1.708 -1.724 -0.142 -0.071 0.281
H10 0.329 -2.284 1.038 -0.418 -0.919 0.333
H11 1.209 -0.942 1.790 -0.179 -0.357 -0.530
H12 -1.610 -1.999 0.274 0.134 0.399 0.011
H13 0.431 1.346 1.141 -0.275 -0.165 -0.665
H14 0.904 1.019 -0.506 0.021 -0.160 -0.181
H15 -2.431 2.311 0.505 0.290 -0.141 -0.269
H16 -0.566 3.395 -0.406 0.206 0.148 -0.067
H17 -1.681 1.868 -1.784 -0.311 -0.114 -0.926

CC#C[C@@H](O)/C=C\C(C)(C)C

Energy above the relaxed shape: 6.354 eV

atom x y z Fx Fy Fz
C1 4.343 1.367 -0.310 -5.800 5.266 1.991
C2 3.236 0.544 0.282 -2.002 0.749 -0.442
C3 2.108 0.108 0.573 2.052 -0.859 0.770
C4 0.989 -0.741 1.209 0.444 2.706 -0.696
O5 1.343 -1.375 2.454 2.360 -0.351 -3.081
C6 -0.053 0.254 1.472 -2.082 3.849 3.687
C7 -1.195 0.717 0.920 15.101 -14.602 -10.732
C8 -1.662 -0.034 -0.372 -2.381 -0.039 -1.024
C9 -2.071 -1.678 -0.242 -4.290 5.676 1.526
C10 -0.667 0.175 -1.555 -2.466 -10.076 0.629
C11 -2.988 0.708 -0.774 -2.451 -5.085 -1.757
H12 4.126 1.883 -1.252 -0.738 -0.584 -0.004
H13 5.063 0.793 -0.485 6.381 -4.506 -1.209
H14 4.646 2.267 0.307 -0.276 -1.432 -0.066
H15 0.637 -1.344 0.407 -0.024 -1.458 -0.183
H16 2.239 -1.683 2.085 -1.520 0.038 1.899
H17 0.087 0.870 2.426 0.611 -1.263 -0.901
H18 -1.815 1.134 1.271 -13.949 10.886 8.920
H19 -1.293 -2.164 0.135 3.140 -2.375 1.552
H20 -2.428 -2.060 -1.179 -0.115 -0.028 -0.399
H21 -2.974 -1.633 0.581 2.186 -0.531 -2.070
H22 -1.049 -0.453 -2.517 0.425 1.925 1.956
H23 0.137 -0.525 -1.252 0.554 1.364 -0.503
H24 -0.510 1.099 -1.721 1.752 6.290 -1.319
H25 -3.917 0.519 -0.060 2.148 0.814 -1.126
H26 -2.790 1.697 -1.045 -0.092 1.657 -0.161
H27 -3.390 0.090 -1.832 1.031 1.968 2.739

C[S@@](=O)[C@@H](CN)CC1CCC1

Energy above the relaxed shape: 0.603 eV

atom x y z Fx Fy Fz
C1 -3.152 -0.446 1.012 -0.011 0.010 -0.012
S2 -2.447 1.203 0.919 0.018 -0.010 -0.002
O3 -1.986 1.541 2.295 -0.005 0.001 -0.001
C4 -0.966 0.837 -0.076 0.020 0.006 0.034
C5 -0.259 2.187 -0.311 -0.028 -0.004 0.027
N6 0.456 2.756 0.820 0.030 -0.016 0.006
C7 -0.068 -0.225 0.546 -0.050 -0.012 -0.146
C8 1.186 -0.467 -0.271 0.107 0.455 -0.981
C9 2.067 -1.691 0.069 -0.536 0.155 -0.707
C10 2.317 -1.869 -1.446 -0.278 0.867 -0.628
C11 1.042 -0.952 -1.802 -0.242 -6.532 7.586
H12 -3.283 -0.846 0.007 0.000 -0.002 0.009
H13 -2.506 -1.081 1.612 0.011 -0.006 0.004
H14 -4.118 -0.340 1.497 0.001 0.004 0.002
H15 -1.368 0.491 -1.035 -0.008 -0.013 -0.017
H16 0.441 2.066 -1.137 0.014 0.002 -0.002
H17 -1.005 2.911 -0.645 -0.001 -0.001 -0.003
H18 1.255 2.184 1.058 -0.019 0.019 -0.007
H19 -0.144 2.769 1.637 -0.007 -0.004 -0.009
H20 -0.608 -1.172 0.615 -0.007 -0.001 -0.004
H21 0.184 0.073 1.566 0.026 -0.013 0.015
H22 1.814 0.426 -0.301 0.035 0.028 0.186
H23 1.456 -2.504 0.463 0.006 -0.002 0.008
H24 2.925 -1.540 0.721 -0.027 0.040 -0.079
H25 2.353 -2.880 -1.842 -0.081 0.033 -0.053
H26 3.208 -1.330 -1.764 0.167 -0.109 0.078
H27 1.038 -0.339 -2.539 0.045 3.986 -4.747
H28 0.163 -1.679 -1.768 0.820 1.117 -0.556

C[Si](C)(C)CC(=O)C(=O)CS

Energy above the relaxed shape: 0.484 eV

atom x y z Fx Fy Fz
C1 2.174 2.009 1.117 0.574 -2.415 -0.889
Si2 0.746 0.790 0.790 0.404 0.576 0.818
C3 -0.805 1.733 0.414 -0.201 -2.161 -0.513
C4 0.469 -0.317 2.289 1.298 -0.768 -1.404
C5 1.294 -0.259 -0.676 -0.993 -0.722 -0.438
C6 0.284 -1.315 -1.036 -1.311 2.517 -0.877
O7 0.186 -2.426 -0.609 0.328 -1.128 0.434
C8 -0.898 -0.790 -2.009 2.646 2.194 -0.787
O9 -0.757 0.293 -2.617 -0.551 -2.419 1.462
C10 -2.013 -1.713 -2.182 -2.189 0.970 -0.109
S11 -3.063 -1.625 -0.644 0.687 -0.382 -0.195
H12 1.953 2.612 1.938 -0.299 1.058 1.388
H13 3.119 1.443 1.319 -0.752 0.452 -0.054
H14 2.359 2.618 0.257 0.045 0.464 -0.535
H15 -1.064 2.380 1.185 -0.393 1.142 1.552
H16 -0.700 2.305 -0.465 0.080 0.650 -1.207
H17 -1.648 1.027 0.277 0.361 0.367 -0.016
H18 -0.281 -1.061 2.070 -0.399 -0.179 0.002
H19 1.396 -0.885 2.496 -0.319 0.257 -0.040
H20 0.217 0.213 3.161 -0.430 0.738 1.049
H21 1.471 0.400 -1.522 -0.007 0.005 -0.048
H22 2.173 -0.784 -0.392 1.012 -0.286 0.290
H23 -2.654 -1.328 -3.009 0.441 -0.504 0.604
H24 -1.726 -2.725 -2.316 0.314 -0.765 -0.202
H25 -2.246 -2.426 0.091 -0.346 0.337 -0.285